Relaxed molecules: computed positions (Å); atoms in the order of the SMILES, hydrogens last

atom x y z
Cl1 -3.513 -3.292 4.358
C2 -2.898 -2.295 3.083
C3 -1.527 -2.233 2.866
C4 -1.037 -1.432 1.843
C5 -1.901 -0.693 1.032
C6 -1.396 0.171 -0.067
C7 -0.091 0.880 0.116
C8 0.268 1.067 -1.322
C9 1.703 1.247 -1.686
C10 2.470 2.266 -1.128
C11 3.795 2.410 -1.522
N12 4.394 1.622 -2.418
C13 3.653 0.646 -2.947
C14 2.322 0.419 -2.619
C15 -0.184 -0.268 -0.830
C16 -3.271 -0.774 1.272
C17 -3.778 -1.571 2.293
H18 -0.857 -2.804 3.491
H19 0.031 -1.386 1.676
H20 -2.176 0.691 -0.620
H21 0.512 0.987 1.001
H22 -0.428 1.634 -1.941
H23 2.042 2.940 -0.398
H24 4.405 3.197 -1.099
H25 4.150 0.013 -3.671
H26 1.775 -0.388 -3.086
H27 0.331 -1.212 -0.809
H28 -3.954 -0.208 0.653
H29 -4.840 -1.631 2.475

Bonds of each atom but hydrogen, with their lengths:
Cl1: C2 1.731
C2: Cl1 1.731, C3 1.389, C17 1.387
C3: C2 1.389, C4 1.389, H18 1.080
C4: C3 1.389, C5 1.397, H19 1.082
C5: C4 1.397, C6 1.486, C16 1.393
C6: C5 1.486, C7 1.496, C15 1.498, H20 1.088
C7: C6 1.496, C8 1.494, C15 1.490, H21 1.076
C8: C7 1.494, C9 1.491, C15 1.493, H22 1.090
C9: C8 1.491, C10 1.392, C14 1.393
C10: C9 1.392, C11 1.390, H23 1.082
C11: C10 1.390, N12 1.335, H24 1.082
N12: C11 1.335, C13 1.335
C13: N12 1.335, C14 1.389, H25 1.083
C14: C9 1.393, C13 1.389, H26 1.081
C15: C6 1.498, C7 1.490, C8 1.493, H27 1.076
C16: C5 1.393, C17 1.391, H28 1.082
C17: C2 1.387, C16 1.391, H29 1.079

Aromatic bonds: C2:C3, C2:C17, C3:C4, C4:C5, C5:C16, C9:C10, C9:C14, C10:C11, C11:N12, N12:C13, C13:C14, C16:C17

SMILES: Clc1ccc([C@H]2[C@@H]3[C@@H](c4ccncc4)[C@H]23)cc1

atom x y z
C1 -1.215 2.490 -3.216
S2 0.126 1.562 -3.980
C3 0.251 0.244 -2.796
O4 0.743 0.763 -1.549
C5 0.859 -0.165 -0.594
O6 0.619 -1.337 -0.731
O7 1.290 0.438 0.509
C8 1.410 -0.404 1.674
C9 0.155 -0.395 2.482
C10 -0.115 -1.574 3.374
C11 -0.951 -1.354 2.146
H12 -0.910 2.867 -2.245
H13 -1.436 3.328 -3.873
H14 -2.103 1.869 -3.120
H15 -0.716 -0.225 -2.624
H16 0.944 -0.496 -3.190
H17 1.663 -1.416 1.359
H18 2.241 0.025 2.229
H19 -0.136 0.576 2.860
H20 0.596 -2.388 3.353
H21 -0.558 -1.383 4.339
H22 -1.966 -1.013 2.284
H23 -0.791 -2.009 1.305

Bonds of each atom but hydrogen, with their lengths:
C1: S2 1.801, H12 1.085, H13 1.088, H14 1.088
S2: C1 1.801, C3 1.776
C3: S2 1.776, O4 1.438, H15 1.088, H16 1.088
O4: C3 1.438, C5 1.337
C5: O4 1.337, O6 1.204, O7 1.329
O6: C5 1.204
O7: C5 1.329, C8 1.442
C8: O7 1.442, C9 1.493, H17 1.090, H18 1.087
C9: C8 1.493, C10 1.503, C11 1.502, H19 1.082
C10: C9 1.503, C11 1.502, H20 1.081, H21 1.079
C11: C9 1.502, C10 1.502, H22 1.080, H23 1.078

Double bond: C5=O6

SMILES: CSCOC(=O)OCC1CC1

atom x y z
C1 -0.915 -2.156 -0.060
C2 -0.181 -1.383 0.743
C3 1.020 -0.604 0.301
C4 0.900 0.905 0.531
C5 -0.139 1.591 -0.339
O6 -1.461 1.244 -0.031
O7 0.172 1.281 -1.679
H8 -1.768 -2.706 0.312
H9 -0.670 -2.259 -1.109
H10 -0.458 -1.296 1.789
H11 1.887 -0.957 0.864
H12 1.216 -0.796 -0.753
H13 1.864 1.371 0.323
H14 0.652 1.115 1.573
H15 -0.097 2.671 -0.183
H16 -1.526 0.283 -0.055
H17 -0.497 1.698 -2.226

Bonds of each atom but hydrogen, with their lengths:
C1: C2 1.335, H8 1.081, H9 1.082
C2: C1 1.335, C3 1.498, H10 1.086
C3: C2 1.498, C4 1.531, H11 1.092, H12 1.089
C4: C3 1.531, C5 1.519, H13 1.091, H14 1.091
C5: C4 1.519, O6 1.401, O7 1.410, H15 1.092
O6: C5 1.401, H16 0.963
O7: C5 1.410, H17 0.960

Double bond: C1=C2

SMILES: C=CCCC(O)O

atom x y z
C1 -2.764 -1.288 0.824
C2 -2.006 -1.053 -0.084
C3 -1.058 -0.745 -1.153
C4 -0.070 0.371 -0.814
O5 0.609 0.629 -2.016
C6 0.928 -0.035 0.284
O7 0.331 -0.337 1.530
C8 1.911 1.108 0.527
O9 2.550 1.609 -0.365
O10 2.003 1.522 1.783
H11 -3.449 -1.501 1.607
H12 -0.494 -1.639 -1.426
H13 -1.602 -0.427 -2.040
H14 -0.626 1.251 -0.467
H15 1.405 1.135 -1.801
H16 1.508 -0.886 -0.090
H17 -0.551 -0.707 1.401
H18 1.373 0.992 2.298

Bonds of each atom but hydrogen, with their lengths:
C1: C2 1.206, H11 1.062
C2: C1 1.206, C3 1.462
C3: C2 1.462, C4 1.529, H12 1.092, H13 1.088
C4: C3 1.529, O5 1.404, C6 1.538, H14 1.097
O5: C4 1.404, H15 0.967
C6: C4 1.538, O7 1.414, C8 1.527, H16 1.096
O7: C6 1.414, H17 0.965
C8: C6 1.527, O9 1.206, O10 1.326
O9: C8 1.206
O10: C8 1.326, H18 0.971

Double bond: C8=O9
Triple bond: C1#C2

SMILES: C#CC[C@H](O)[C@H](O)C(=O)O

atom x y z
C1 -2.430 -3.520 -0.631
O2 -2.168 -2.731 0.514
C3 -1.364 -1.652 0.346
C4 -1.125 -0.889 1.491
C5 -0.305 0.223 1.423
C6 0.274 0.595 0.210
N7 1.065 1.774 0.183
C8 2.267 1.922 -0.397
S9 3.134 0.814 -1.252
N10 2.811 3.199 -0.216
C11 2.227 4.160 0.503
N12 1.648 4.939 1.142
C13 0.024 -0.149 -0.932
C14 -0.787 -1.279 -0.865
H15 -3.084 -4.320 -0.299
H16 -1.510 -3.944 -1.036
H17 -2.933 -2.938 -1.405
H18 -1.580 -1.190 2.423
H19 -0.107 0.804 2.313
H20 0.720 2.543 0.740
H21 3.722 3.343 -0.620
H22 0.465 0.141 -1.872
H23 -0.962 -1.847 -1.764

Bonds of each atom but hydrogen, with their lengths:
C1: O2 1.415, H15 1.085, H16 1.091, H17 1.091
O2: C1 1.415, C3 1.356
C3: O2 1.356, C4 1.397, C14 1.392
C4: C3 1.397, C5 1.383, H18 1.080
C5: C4 1.383, C6 1.395, H19 1.081
C6: C5 1.395, N7 1.420, C13 1.386
N7: C6 1.420, C8 1.343, H20 1.010
C8: N7 1.343, S9 1.646, N10 1.400
S9: C8 1.646
N10: C8 1.400, C11 1.335, H21 1.007
C11: N10 1.335, N12 1.162
N12: C11 1.162
C13: C6 1.386, C14 1.393, H22 1.078
C14: C3 1.392, C13 1.393, H23 1.078

Double bond: C8=S9
Triple bond: C11#N12
Aromatic bonds: C3:C4, C3:C14, C4:C5, C5:C6, C6:C13, C13:C14

SMILES: COc1ccc(NC(=S)NC#N)cc1

atom x y z
C1 -0.870 2.609 -1.858
C2 0.028 1.686 -2.384
C3 0.105 0.405 -1.849
C4 -0.708 0.028 -0.780
C5 -0.646 -1.354 -0.230
C6 0.624 -2.024 0.236
C7 1.836 -1.172 0.547
C8 1.328 -0.043 1.459
C9 0.081 -0.609 2.160
C10 -0.460 -1.677 1.232
C11 -1.615 0.957 -0.269
C12 -1.696 2.239 -0.801
H13 -0.932 3.605 -2.272
H14 0.666 1.965 -3.211
H15 0.804 -0.312 -2.258
H16 -1.323 -2.037 -0.728
H17 0.782 -3.049 -0.068
H18 2.563 -1.792 1.075
H19 2.329 -0.780 -0.344
H20 2.085 0.277 2.172
H21 1.057 0.825 0.862
H22 -0.644 0.173 2.388
H23 0.357 -1.084 3.103
H24 -1.089 -2.450 1.652
H25 -2.257 0.669 0.553
H26 -2.402 2.948 -0.392

Bonds of each atom but hydrogen, with their lengths:
C1: C2 1.391, C12 1.392, H13 1.080
C2: C1 1.391, C3 1.390, H14 1.081
C3: C2 1.390, C4 1.395, H15 1.082
C4: C3 1.395, C5 1.489, C11 1.395
C5: C4 1.489, C6 1.510, C10 1.509, H16 1.083
C6: C5 1.510, C7 1.514, C10 1.512, H17 1.081
C7: C6 1.514, C8 1.538, H18 1.092, H19 1.091
C8: C7 1.538, C9 1.538, H20 1.088, H21 1.088
C9: C8 1.538, C10 1.515, H22 1.090, H23 1.091
C10: C5 1.509, C6 1.512, C9 1.515, H24 1.081
C11: C4 1.395, C12 1.390, H25 1.082
C12: C1 1.392, C11 1.390, H26 1.081

Aromatic bonds: C1:C2, C1:C12, C2:C3, C3:C4, C4:C11, C11:C12

SMILES: c1ccc([C@H]2[C@H]3CCC[C@H]32)cc1